Calculated conformers (isolated molecules, atoms numbered as in the SMILES, hydrogens last, ±0.4 kJ/mol):

**N#C[C@H]1CCC=C[C@H]1c1ccc(Cl)cc1**

| conformer | shape | ΔE (kJ/mol) |
| --- | --- | --- |
| 1 | C7-C8-C9-C10 -142° | 0.00 |
| 2 | C7-C8-C9-C10 32° | 0.36 |

**N#C[C@H]1CCC=C[C@@H]1c1ccc(Cl)cc1**

| conformer | shape | ΔE (kJ/mol) |
| --- | --- | --- |
| 1 | C7-C8-C9-C10 -43° | 0.00 |
| 2 | C7-C8-C9-C10 -28° | 1.25 |